Calculated conformers of N#Cc1ccc(/C=C(/C2CC2)C(F)(F)F)cc1 (isolated molecules, atoms numbered as in the SMILES, hydrogens last, from a machine-learned potential, ±0.1 kcal/mol)

| conformer | shape | relative energy (kcal/mol) |
| --- | --- | --- |
| 1 | C5-C6-C7-C8 -140°; C7-C8-C9-C10 30°; C7-C8-C12-F13 151° | 0.00 |
| 2 | C5-C6-C7-C8 135°; C7-C8-C9-C10 -154°; C7-C8-C12-F13 94° | 1.95 |